Tautomeric equilibria, calculated (isolated molecules, 298.15 K, machine-learned potential, ±0.5 kcal/mol)

tautomer A: tautomer B | ΔH (A to B) (kcal/mol) | ΔG (A to B) (kcal/mol)
CC(C)(C)COC(=O)C(N)=CO: CC(C)(C)COC(=O)C(N)C=O | 1.4 | 1.4
CC(C)(C)COC(O)C(=N)C=O: CC(C)(C)COC(=O)C(N)C=O | -21.1 | -21.3
CC(C)(C)COC(=O)C(=N)CO: CC(C)(C)COC(=O)C(N)C=O | -2.9 | -3.1
CC(C)(C)COC(O)=C(N)C=O: CC(C)(C)COC(=O)C(N)C=O | -12.0 | -12.4
C=C(O)Oc1ccc2cccc(C(C)(C)C)c2c1: CC(=O)Oc1ccc2cccc(C(C)(C)C)c2c1 | -24.3 | -24.8
OC(O)=C1C=CC(=S)N=N1: O=C(O)c1ccc(S)nn1 | -32.2 | -32.3
O=C(O)c1ccc(=S)[nH]n1: O=C(O)c1ccc(S)nn1 | 2.2 | 2.0
O=C(O)C1C=CC(=S)N=N1: O=C(O)c1ccc(S)nn1 | -35.0 | -34.9
C=CCc1cc(O)[nH]c1O: C=CCC1CC(=O)NC1=O | -36.1 | -35.5
C=CCC1=C(O)N=C(O)C1: C=CCC1CC(=O)NC1=O | -32.3 | -31.9
C=CCC1CC(=O)N=C1O: C=CCC1CC(=O)NC1=O | -16.8 | -16.9
C=CCC1C=C(O)N=C1O: C=CCC1CC(=O)NC1=O | -33.7 | -33.7